Calculated positions (Å) and forces (eV/Å, ±0.009), a distorted molecule. Atoms in the order of the SMILES, hydrogens last

COOc1ccc(C(C)C)cc1

Energy above the relaxed shape: 1.83 eV

atom x y z Fx Fy Fz
C1 -0.93 4.26 -1.13 -0.02 0.00 0.00
O2 -0.03 3.48 -1.90 0.00 0.01 0.01
O3 0.98 3.03 -0.98 0.00 -0.01 0.00
C4 0.73 1.74 -0.57 -0.02 -0.03 -0.01
C5 -0.28 0.94 -1.09 0.02 0.00 0.02
C6 -0.42 -0.35 -0.60 0.04 0.01 0.00
C7 0.42 -0.87 0.39 -0.02 -0.20 -0.27
C8 0.25 -2.27 0.91 -1.57 0.95 1.89
C9 -1.10 -2.45 1.61 -0.47 0.87 1.20
C10 0.14 -3.34 -0.05 7.45 0.82 -3.95
C11 1.42 -0.03 0.88 -0.03 -0.09 0.03
C12 1.59 1.26 0.41 0.00 0.01 0.01
H13 -1.42 3.65 -0.37 0.01 0.01 -0.02
H14 -0.41 5.10 -0.67 0.00 -0.01 -0.01
H15 -1.66 4.62 -1.85 0.01 0.00 0.01
H16 -0.93 1.32 -1.86 -0.01 0.00 -0.01
H17 -1.21 -0.97 -1.00 -0.02 -0.01 -0.01
H18 1.04 -2.43 1.66 -0.01 -0.24 -0.24
H19 -1.92 -2.30 0.90 0.06 0.03 -0.01
H20 -1.22 -1.73 2.42 -0.20 0.01 0.14
H21 -1.19 -3.46 2.02 0.04 0.05 0.00
H22 0.35 -4.32 0.22 -0.58 -1.89 1.04
H23 -0.34 -3.20 -0.96 -1.79 0.22 -1.08
H24 1.40 -3.21 -0.67 -2.89 -0.49 1.24
H25 2.10 -0.40 1.64 0.01 0.00 0.00
H26 2.37 1.91 0.80 -0.01 -0.01 0.00